Computed proton affinities of O=Cc1cccnc1S (isolated molecules, 298.15 K, ±2 kJ/mol):

| ion formed | atom | proton affinity (kJ/mol) |
| --- | --- | --- |
| O=Cc1ccc[nH+]c1S | N | 911 |
| [OH+]=Cc1cccnc1S | O | 829 |